Reaction thermochemistry, calculated (gas phase, 298.15 K, ±0.7 kcal/mol)

reaction	type	heat of reaction (kcal/mol)
CCc1ccc(C(=O)O)o1 → CCc1ccco1 + O=C=O	loss of carbon dioxide	-4.3
CCc1ccc(C(=O)O)o1 + ClCl → CCc1cc(Cl)c(C(=O)O)o1 + Cl	chlorination of the aromatic ring	-24.7
CCc1ccc(C(=O)O)o1 + CO → CCc1ccc(C(=O)OC)o1 + O	esterification with methanol	-4.9
CCc1ccc(C(=O)O)o1 + ClCl → CCc1oc(C(=O)O)cc1Cl + Cl	chlorination of the aromatic ring	-26.3
O=[N+]([O-])c1cnc(CO)cn1 → O=Cc1cnc([N+](=O)[O-])cn1 + [H][H]	loss of hydrogen from the alcohol	19.3
O=[N+]([O-])c1cnc(CO)cn1 + O[N+](=O)[O-] → O=[N+]([O-])c1ncc(CO)nc1[N+](=O)[O-] + O	nitration of the aromatic ring with nitric acid	-18.3
O=[N+]([O-])c1cnc(CO)cn1 + ClCl → O=[N+]([O-])c1cnc(C(O)Cl)cn1 + Cl	chlorination of a saturated carbon	-32.0
O=[N+]([O-])c1cnc(CO)cn1 + ClCl → O=[N+]([O-])c1ncc(CO)nc1Cl + Cl	chlorination of the aromatic ring	-24.6
CCCC(C)OC + ClCl → COC(C)CC(C)Cl + Cl	chlorination of a saturated carbon	-33.0
CCCC(C)OC + C → CC + CCCCOC	exchange of groups with methane	5.6
CCCC(C)OC + C → CCC + COC(C)C	exchange of groups with methane	2.6
CCCC(C)OC + ClCl → CCCC(CCl)OC + Cl	chlorination of a saturated carbon	-27.5